Calculated isomers (gas phase, 298.15 K)

**C11H20N2O3 (±0.3 kcal/mol)**

isomer: relative enthalpy (kcal/mol)
CO[C@@H]1C[C@H]2CC[C@@H](NC(C)=O)O[C@@H]2CN1: 0.0
CO[C@@H]1C[C@@H]2CC[C@H](NC(C)=O)O[C@H]2CN1: 2.7
CO[C@@H]1C[C@@H]2CC[C@@H](NC(C)=O)O[C@@H]2CN1: 6.3
CO[C@@H]1C[C@@H]2CC[C@H](NC(C)=O)O[C@@H]2CN1: 6.6

**C14H17N (±0.2 kcal/mol)**

C=C(C)/C=C/[C@@H]1C[C@@H]1c1ccc(N)cc1: 0.0
C=C(C)/C=C/[C@@H]1C[C@H]1c1ccc(N)cc1: 0.8
C=C(C)/C=C\[C@@H]1C[C@H]1c1ccc(N)cc1: 3.0
C=C(C)/C=C\[C@@H]1C[C@@H]1c1ccc(N)cc1: 4.5

**C7H10O3 (±0.5 kcal/mol)**

O=C(O)[C@@H]1C=CCC[C@H]1O: 0.0
CC(=O)O[C@@H]1[C@H]2[C@H](CO)[C@@H]12: 56.9
COC(=O)[C@@H]1[C@H]2[C@H](CO)[C@@H]12: 57.5

**C8H11F3O3 (±0.2 kcal/mol)**

C[C@@H](CC(F)(F)F)OC(=O)C[C@H]1CO1: 0.0
C[C@@H](CC(F)(F)F)OC(=O)C[C@@H]1CO1: 0.2

**C7H15BO2S (±0.2 kcal/mol)**

C[C@@H]1CSCCC[C@@H]1B(O)O: 0.0
C[C@@H]1CSCCC[C@H]1B(O)O: 1.9

**C8H15ClO (±0.2 kcal/mol)**

CC[C@@H]1CCC[C@@H](Cl)CO1: 0.0
CC[C@@H]1CCC[C@H](Cl)CO1: 1.1

**C10H8ClNO (±0.6 kcal/mol)**

N#C/C=C(\O)Cc1ccc(Cl)cc1: 0.0
N#Cc1ccc(/C=C/[C@@H](O)Cl)cc1: 5.5
O=C/N=C/C=C/c1ccc(Cl)cc1: 10.9
N#Cc1ccc([C@@H](O)/C=C\Cl)cc1: 11.1
N#Cc1ccc(/C=C\OCCl)cc1: 14.6

**C9H13N3O2S (±0.2 kcal/mol)**

S[C@@]12OC[C@@H]1C[C@@H]2CCCc1nnon1: 0.0
S[C@@]12OC[C@@H]1C[C@H]2CCCc1nnon1: 1.6